Calculated positions (Å) and forces (eV/Å, ±0.009), a distorted molecule. Atoms in the order of the SMILES, hydrogens last

**C=C(C)C(=C=O)CO**

Energy above the relaxed shape: 0.901 eV

Positions:
C1 -0.900 1.538 -0.064
C2 -0.335 0.442 -0.587
C3 -0.232 0.228 -2.069
C4 0.205 -0.619 0.274
C5 0.764 -1.572 -0.219
O6 1.350 -2.594 -0.712
C7 0.066 -0.611 1.774
O8 0.809 0.418 2.406
H9 -1.316 2.293 -0.714
H10 -0.937 1.710 1.001
H11 -0.665 1.066 -2.609
H12 0.811 0.127 -2.376
H13 -0.750 -0.683 -2.370
H14 -0.974 -0.418 2.032
H15 0.336 -1.590 2.177
H16 1.715 0.360 2.098

Forces:
C1 0.061 -0.089 0.019
C2 -0.300 0.520 -0.109
C3 0.030 -0.004 0.008
C4 -3.608 6.189 3.112
C5 7.193 -12.422 -6.084
O6 -3.265 5.718 2.743
C7 -0.077 0.159 0.480
O8 -0.082 -0.058 -0.131
H9 0.005 0.011 -0.006
H10 -0.011 -0.003 0.004
H11 -0.005 0.002 0.023
H12 -0.019 -0.018 0.008
H13 0.011 -0.013 -0.002
H14 -0.009 -0.010 -0.040
H15 0.013 0.026 -0.047
H16 0.064 -0.005 0.024